Calculated geometry and vibrations of CC#CCC(=O)NCS(C)(=O)=O, C7H11NO3S (isolated molecules, Å, at the energy minimum)

Harmonic vibrations (cm^-1): 17, 25, 40, 65, 71, 88, 184, 194, 205, 227, 253, 309, 327, 352, 366, 443, 457, 475, 516, 545, 629, 667, 702, 777, 795, 866, 952, 969, 971, 1024, 1058, 1060, 1142, 1170, 1174, 1232, 1248, 1283, 1325, 1329, 1357, 1380, 1422, 1441, 1453, 1459, 1460, 1492, 1493, 1561, 1750, 2319, 3053, 3062, 3067, 3080, 3109, 3129, 3130, 3156, 3172, 3185, 3602
Zero-point energy: 472 kJ/mol
Entropy at 298.15 K (vibrations below 60 cm^-1 counted as 60): 502.0 J/(mol K)
Rotational constants (GHz): 1.205, 0.480, 0.384

23
CC#CCC(=O)NCS(C)(=O)=O C7H11NO3S
H 1.979 -2.358 -0.785
H 0.082 0.481 2.759
C 2.584 1.960 -2.381
H 2.404 2.066 -3.449
C 1.696 -0.407 -1.533
C -0.441 -0.138 2.031
O -0.367 -2.508 0.599
C 2.097 0.667 -1.908
S -1.930 0.793 1.667
C -2.892 -0.309 0.681
H -3.121 -1.197 1.262
H 2.073 2.772 -1.869
C 1.167 -1.673 -1.034
H 0.562 -2.170 -1.790
H 3.652 2.058 -2.201
O -2.603 1.007 2.914
N 0.350 -0.375 0.867
O -1.540 1.908 0.851
H 0.811 0.399 0.414
C 0.300 -1.565 0.214
H -0.728 -1.086 2.480
H -3.797 0.239 0.431
H -2.339 -0.562 -0.219